# Conformers, computed (gas phase, atoms numbered as in the SMILES, hydrogens last, from a machine-learned potential, ±0.004 eV)

## CCOc1cc(NO)nc(C(=O)OC)c1CC(=O)c1ccnnc1

conformer: shape, ΔE (eV)
1: C1-C2-O3-C4 178°; C2-O3-C4-C5 2°; C5-C6-N7-O8 29°; C6-N7-O8-H32 -126°; N9-C10-C11-O12 -140°, 0.000
2: C1-C2-O3-C4 179°; C2-O3-C4-C5 2°; C5-C6-N7-O8 -30°; C6-N7-O8-H32 126°; N9-C10-C11-O12 -169°, 0.023
3: C1-C2-O3-C4 -178°; C2-O3-C4-C5 -4°; C5-C6-N7-O8 170°; C6-N7-O8-H32 8°; N9-C10-C11-O12 139°; hydrogen bond O8-H···N9 1.89 Å, 0.025
4: C1-C2-O3-C4 79°; C2-O3-C4-C5 2°; C5-C6-N7-O8 -31°; C6-N7-O8-H32 126°; N9-C10-C11-O12 161°, 0.051
5: C1-C2-O3-C4 178°; C2-O3-C4-C5 1°; C5-C6-N7-O8 -171°; C6-N7-O8-H32 -6°; N9-C10-C11-O12 -166°; hydrogen bond O8-H···N9 1.89 Å, 0.063

## CCOc1cc(O)c(C(F)(F)F)c2c(CNc3ccon3)scc12

1: C1-C2-O3-C4 -180°; C2-O3-C4-C5 -1°; C5-C6-O7-H31 179°; C6-C8-C9-F10 123°; C13-C14-C15-N16 86°, 0.000
2: C1-C2-O3-C4 -179°; C2-O3-C4-C5 -2°; C5-C6-O7-H31 178°; C6-C8-C9-F10 7°; C13-C14-C15-N16 -167°, 0.032
3: C1-C2-O3-C4 179°; C2-O3-C4-C5 1°; C5-C6-O7-H31 -179°; C6-C8-C9-F10 2°; C13-C14-C15-N16 86°, 0.034
4: C1-C2-O3-C4 80°; C2-O3-C4-C5 2°; C5-C6-O7-H31 179°; C6-C8-C9-F10 126°; C13-C14-C15-N16 -168°, 0.074
5: C1-C2-O3-C4 -179°; C2-O3-C4-C5 0°; C5-C6-O7-H31 177°; C6-C8-C9-F10 -109°; C13-C14-C15-N16 -149°, 0.121

## CCOc1cc(O)cc(C(=O)c2csc(NC(C)=O)c2)c1C

1: C1-C2-O3-C4 180°; C2-O3-C4-C5 0°; C5-C6-O7-H29 179°; C8-C9-C10-O11 128°; C9-C10-C12-C13 -13°, 0.000
2: C1-C2-O3-C4 -179°; C2-O3-C4-C5 0°; C5-C6-O7-H29 179°; C8-C9-C10-O11 59°; C9-C10-C12-C13 9°, 0.007
3: C1-C2-O3-C4 179°; C2-O3-C4-C5 2°; C5-C6-O7-H29 2°; C8-C9-C10-O11 128°; C9-C10-C12-C13 -12°, 0.040
4: C1-C2-O3-C4 -79°; C2-O3-C4-C5 -3°; C5-C6-O7-H29 -179°; C8-C9-C10-O11 -58°; C9-C10-C12-C13 -10°, 0.055
5: C1-C2-O3-C4 77°; C2-O3-C4-C5 6°; C5-C6-O7-H29 0°; C8-C9-C10-O11 -127°; C9-C10-C12-C13 11°, 0.090

## CCOc1cc(OC(F)(F)F)ccc1NO

1: C1-C2-O3-C4 -180°; C2-O3-C4-C5 0°; C5-C6-O7-C8 178°; C6-O7-C8-F9 -179°; C13-C14-N15-O16 -30°, 0.000
2: C1-C2-O3-C4 -180°; C2-O3-C4-C5 0°; C5-C6-O7-C8 -1°; C6-O7-C8-F9 62°; C13-C14-N15-O16 -31°, 0.008
3: C1-C2-O3-C4 78°; C2-O3-C4-C5 4°; C5-C6-O7-C8 90°; C6-O7-C8-F9 -180°; C13-C14-N15-O16 30°, 0.009
4: C1-C2-O3-C4 80°; C2-O3-C4-C5 0°; C5-C6-O7-C8 176°; C6-O7-C8-F9 -59°; C13-C14-N15-O16 31°, 0.050
5: C1-C2-O3-C4 77°; C2-O3-C4-C5 6°; C5-C6-O7-C8 173°; C6-O7-C8-F9 65°; C13-C14-N15-O16 -31°, 0.051

## CCOc1cc(OC)c(OC)c(C(C)(C)[C@@H](O)CN)n1

1: C1-C2-O3-C4 -177°; C2-O3-C4-C5 178°; C5-C6-O7-C8 -1°; C6-C9-O10-C11 68°; C9-C12-C13-C14 -52°; hydrogen bond O17-H···N20 1.92 Å, 0.000
2: C1-C2-O3-C4 177°; C2-O3-C4-C5 178°; C5-C6-O7-C8 -1°; C6-C9-O10-C11 70°; C9-C12-C13-C14 52°; hydrogen bond O17-H···N20 1.97 Å, 0.057
3: C1-C2-O3-C4 81°; C2-O3-C4-C5 -178°; C5-C6-O7-C8 2°; C6-C9-O10-C11 -69°; C9-C12-C13-C14 177°, 0.088
4: C1-C2-O3-C4 -80°; C2-O3-C4-C5 177°; C5-C6-O7-C8 -2°; C6-C9-O10-C11 73°; C9-C12-C13-C14 49°, 0.141
5: C1-C2-O3-C4 180°; C2-O3-C4-C5 180°; C5-C6-O7-C8 -1°; C6-C9-O10-C11 74°; C9-C12-C13-C14 15°, 0.196

## CCOc1cc(OC)n(Cc2nc(Br)no2)n1

1: C1-C2-O3-C4 -179°; C2-O3-C4-C5 -178°; C5-C6-O7-C8 1°; C6-N9-C10-C11 90°; N9-C10-C11-N12 137°, 0.000
2: C1-C2-O3-C4 178°; C2-O3-C4-C5 -178°; C5-C6-O7-C8 3°; C6-N9-C10-C11 85°; N9-C10-C11-N12 -39°, 0.007
3: C1-C2-O3-C4 79°; C2-O3-C4-C5 -174°; C5-C6-O7-C8 2°; C6-N9-C10-C11 91°; N9-C10-C11-N12 140°, 0.017
4: C1-C2-O3-C4 82°; C2-O3-C4-C5 -180°; C5-C6-O7-C8 -1°; C6-N9-C10-C11 -90°; N9-C10-C11-N12 -139°, 0.027
5: C1-C2-O3-C4 179°; C2-O3-C4-C5 -178°; C5-C6-O7-C8 0°; C6-N9-C10-C11 74°; N9-C10-C11-N12 -125°, 0.038